Geometry, computed (gas phase, Å, at the energy minimum):

23
C8H13NO
C -2.0320 -0.3109 1.1184
H -0.3724 1.7037 0.0151
C 2.6227 2.3975 -0.5955
H -1.4871 -2.9954 1.3746
H -2.6605 -0.2936 0.2266
C 0.0853 -0.3920 -0.2940
C -0.6611 -0.4377 -1.5584
N -1.2676 -0.4457 -2.5434
H 0.9966 -0.9776 -0.4408
C -0.9872 -2.5149 0.5349
H 1.1474 1.6305 -2.0201
H -0.0582 -3.0510 0.3405
H -2.5849 -0.8196 1.9069
H 0.9561 1.0770 0.9994
H -1.6280 -2.6181 -0.3417
H -0.0905 -0.9812 1.7266
C 1.4962 1.5598 -0.9951
C -0.7268 -1.0456 0.8397
O 2.8108 1.0060 -0.8744
H 3.0727 3.0700 -1.3132
H 2.7311 2.6696 0.4470
H -1.8656 0.7162 1.4398
C 0.5029 1.0530 0.0071
SMILES: CC(C)[C@@H](C#N)C[C@H]1CO1

20
C7H11NO
C 1.9319 1.5017 -0.9740
H -2.1480 -1.4561 -0.1380
N -2.4614 1.4128 1.0812
H -0.9945 -2.7216 -0.5570
H -0.7176 -0.9097 1.9732
H 0.3424 -2.2281 1.4798
C -1.2145 -1.6605 -0.6645
O 1.8779 0.8751 -2.0036
H -0.6030 0.8167 -1.3744
H 1.0177 -0.6374 1.7886
C 0.8084 1.5943 0.0218
H 0.8279 -1.0360 -0.6634
C -0.0781 -0.8218 -0.0947
H -1.3663 -1.4516 -1.7233
H 0.4917 2.6413 0.0381
C -1.5458 1.0924 0.4512
C 0.1575 -1.1603 1.3721
H 1.2035 1.3939 1.0194
C -0.3666 0.6775 -0.3175
H 2.8371 2.0774 -0.7149
SMILES: CC(C)[C@@H](C#N)CC=O

29
C13H14N2
H 3.2688 1.3156 0.6924
H 0.4868 -1.2440 0.7527
C 1.0209 -0.3401 0.4479
H 2.5905 -1.4340 -0.4514
H -1.1441 2.2474 -0.0991
C -5.3026 0.3611 -0.5392
H -3.6073 2.3292 0.0631
H 4.4167 0.2362 -0.0967
C 3.0197 -1.2987 1.6413
C 0.7962 0.6615 1.4977
H 0.8255 1.1299 -1.1245
C 3.3666 0.5212 -0.0489
C 2.5194 -0.6834 0.3410
H -1.3727 -1.7823 -1.5262
N 0.6434 1.4815 2.2991
C -3.2427 -0.8449 -1.0850
N -6.4576 0.3907 -0.4599
H 2.4255 -2.1670 1.9266
C 0.4121 0.1526 -0.8788
C -3.8721 0.3174 -0.6368
H 3.0880 0.9239 -1.0215
H 4.0562 -1.6162 1.5374
H 2.9706 -0.5725 2.4534
C -1.8595 -0.8818 -1.1743
C -1.0879 0.2271 -0.8245
H 0.7202 -0.5441 -1.6601
H -3.8372 -1.7037 -1.3599
C -3.1132 1.4340 -0.2846
C -1.7302 1.3834 -0.3810
SMILES: CC(C)[C@@H](C#N)Cc1ccc(C#N)cc1

23
C8H13NO
C 0.8719 -1.1228 -2.4892
H 1.1357 -2.2651 0.0510
H 2.6896 -1.7300 -0.5874
O -2.4596 -0.0521 1.7007
N 1.1018 2.9010 0.5664
H 0.1196 0.0657 1.5023
H -0.9698 -0.9214 -0.4732
H 1.8415 -1.3950 -2.9043
H 1.6349 0.4476 -1.2562
C -1.7228 1.0487 1.1826
C -0.3219 0.7038 0.7351
C -0.3419 -0.0368 -0.6063
C -2.0944 1.0114 2.5922
H 1.9814 -0.8996 0.7869
H -1.3419 0.7502 3.3256
C 0.4828 1.9277 0.6510
H 0.2778 -2.0342 -2.3995
C 1.7486 -1.3864 -0.1596
H 0.3724 -0.4636 -3.1989
H -0.8328 0.6017 -1.3451
H -2.2823 1.6907 0.5103
C 1.0300 -0.4550 -1.1290
H -2.9204 1.6135 2.9451
SMILES: CC(C)C[C@@H](C#N)[C@@H]1CO1

23
C8H13NO
H -0.7623 -1.0224 -0.2425
H 1.5161 -0.7815 2.7361
H 1.9051 -2.4719 -0.5523
H 0.6971 -2.8694 0.6715
O -2.1905 2.4463 -1.2882
H 0.5927 0.6047 2.1826
C 1.5640 -2.2411 0.4567
H 2.0917 -0.1711 0.3748
H 0.4842 -0.6565 -1.4269
C -1.3558 1.3123 -1.4791
C 0.1259 -0.4106 -0.4244
C 0.8324 1.9487 -0.6052
H -0.1671 -0.9901 2.2575
C -0.3185 1.0574 -0.4123
C 1.2029 -0.7677 0.5973
C 0.7588 -0.4600 2.0224
H -1.0207 1.1692 -2.5007
H 2.3557 -2.5159 1.1526
H -3.0624 0.8639 -0.1666
H -3.4655 0.8804 -1.9603
N 1.7578 2.6222 -0.7699
C -2.7731 1.1438 -1.1724
H -0.7685 1.3092 0.5493
SMILES: CC(C)C[C@@H](C#N)[C@H]1CO1

26
C8H16N2
H 1.6333 -0.3979 0.1817
H 0.7406 1.6146 1.3136
H -0.6563 2.6842 1.0662
C -2.3268 0.7442 0.4569
H -0.0940 2.9252 -1.9206
H 0.8859 -3.0935 1.4094
C -0.8034 2.1662 -1.5976
H -1.0730 -1.5772 0.9129
C 0.8345 -1.9080 -1.0915
H 0.8684 2.9785 0.2083
H 0.1085 -2.7238 -1.0644
C 0.2001 2.2024 0.5751
H 2.5162 -2.5855 0.9726
H -1.7242 2.6679 -1.2697
C -0.3871 -0.7359 0.7824
C 1.5386 -2.2262 1.2929
H -1.0387 1.5301 -2.4499
H -1.3436 -0.2547 -1.0770
C -1.0608 0.2643 -0.1598
N -0.1951 1.3650 -0.5470
H -0.2670 -0.2844 1.7687
C 0.9576 -1.2506 0.2771
N -3.2838 1.1750 0.9445
H 1.6534 -1.7598 2.2716
H 0.5247 -1.1946 -1.8542
H 1.7920 -2.3254 -1.4021
SMILES: CC(C)C[C@@H](C#N)N(C)C